# Geometry (computed, isolated molecules, Å, at the energy minimum)

## CS(=O)(=O)c1cccc(CN)c1C=O, C9H11NO3S

25
C9H11NO3S
H 3.1179 -1.5670 0.5468
H 1.7537 -1.7514 1.6459
C -0.4405 0.1772 -2.1270
H -2.8003 -0.3618 1.0426
C 1.5771 -0.9264 -1.4311
H 3.1158 -0.1714 2.6469
C -3.2562 0.1117 0.1763
O -1.8953 2.2600 0.6813
H 0.1251 1.4292 2.0422
C 0.1808 0.1254 0.2267
H 3.2496 0.7296 1.2918
C -0.1130 0.4280 1.6755
H -4.1808 0.6144 0.4525
O -2.7164 1.8924 -1.6396
H -1.1367 0.5014 -2.8866
H -3.4305 -0.6012 -0.6247
H 0.9218 -0.7853 -3.4716
N 2.6342 0.1135 1.8056
O -0.6071 -0.4197 2.3845
C 1.3266 -0.6119 -0.0992
C 2.2676 -1.0439 0.9939
H 2.4703 -1.4850 -1.6785
C -0.6907 0.4995 -0.7960
S -2.1789 1.3782 -0.4152
C 0.7060 -0.5355 -2.4431

Rotational constants (GHz): 1.010, 0.519, 0.392

## CS(=O)(=O)c1cccc(Cl)c1F, C7H6ClFO2S

18
C7H6ClFO2S
F 1.2255 1.7966 -0.0808
H -2.5577 -1.0437 2.0302
H -0.8998 -2.1062 0.4920
H 0.1684 -0.4661 -2.7749
S 1.3708 -1.1008 -0.8564
C -1.6716 0.8985 1.8780
O 0.9400 -2.4597 -0.9937
O 2.6724 -0.8006 -0.3490
C -1.7673 -0.4561 1.5881
Cl -0.5237 3.3411 1.6584
C -0.6565 1.6631 1.3147
C 1.1825 -0.3080 -2.4198
H 1.8981 -0.7955 -3.0788
H 1.4172 0.7468 -2.3157
H -2.3779 1.3790 2.5384
C -0.8510 -1.0546 0.7324
C 0.2612 1.0607 0.4655
C 0.1693 -0.2944 0.1716

Rotational constants (GHz): 1.418, 0.500, 0.403

## CS(=O)(=O)c1cccc(O)c1CN, C8H11NO3S

24
C8H11NO3S
H -0.7572 -2.1344 2.8689
O 2.2639 -0.8379 1.7888
H -1.6046 -1.5712 -1.6164
H 0.1068 -2.2607 0.6812
C -0.3818 -1.3406 1.0126
C 0.3899 -0.1738 0.4475
H 0.2624 2.4402 -1.7378
H 2.6443 2.6347 -1.0326
H -0.7922 -0.5082 2.8349
O -2.6485 0.4338 0.0712
H -1.1618 -0.4789 -2.9681
H 3.5488 1.0615 0.6710
C -0.1051 0.7462 -0.4883
C 0.6921 1.7508 -1.0280
O -2.0149 1.8985 -1.8253
H -1.4075 -1.3435 0.6576
C 1.7217 -0.0150 0.8637
H -2.8779 -0.6967 -2.5144
H 1.5176 -1.1872 2.3221
S -1.7897 0.7196 -1.0436
C -1.8535 -0.6581 -2.1499
N -0.2988 -1.3198 2.4831
C 2.0173 1.8563 -0.6223
C 2.5286 0.9845 0.3239

Rotational constants (GHz): 1.110, 0.604, 0.439